Geometry, calculated (isolated molecules, Å, at the energy minimum):

**OCC[C@@H]1CCC[C@H](Oc2nnno2)C1, C9H15N3O3**

Rotational constants (GHz): 1.135, 0.284, 0.245

30
OCC[C@@H]1CCC[C@H](Oc2nnno2)C1 C9H15N3O3
H -1.873 0.345 0.549
H 0.229 -1.606 -0.463
C -3.167 -1.463 -0.526
H 1.383 0.522 -2.276
C 0.319 0.272 2.257
N -4.873 -1.892 -1.779
C 2.950 1.466 -1.187
H 0.751 0.111 3.244
H 2.121 1.072 1.401
H 3.626 1.399 -2.044
O -2.259 -1.680 0.381
H 0.339 1.435 -0.249
H 2.982 3.417 -1.136
H -0.281 -1.790 2.020
C -0.734 -0.796 1.979
C -0.239 -0.616 -0.472
C 1.877 0.407 -1.308
N -4.468 -0.733 -2.000
O 2.310 2.736 -1.152
H -0.161 1.254 2.279
H 1.960 -0.672 1.228
C 0.821 0.454 -0.208
C -1.309 -0.588 0.598
O -4.011 -2.448 -0.768
H -1.532 -0.766 2.720
H -0.691 -0.465 -1.453
H 3.543 1.313 -0.281
N -3.381 -0.390 -1.239
C 1.409 0.275 1.190
H 2.361 -0.575 -1.308

**CP(C)CCc1nc(/N=N\c2nnon2)ns1, C7H10N7OPS**

Rotational constants (GHz): 0.539, 0.331, 0.241

27
CP(C)CCc1nc(/N=N\c2nnon2)ns1 C7H10N7OPS
N 1.361 -3.917 0.183
H 1.006 1.706 -2.359
N 0.372 -1.451 2.413
H -1.235 2.860 1.748
H -1.278 4.120 0.495
H -2.754 3.258 0.926
C 1.278 -2.875 1.137
N 1.249 -1.318 -1.015
N 0.973 -3.741 -0.989
H 0.868 2.750 -0.127
N 2.238 -2.599 1.963
C 1.207 1.116 -1.465
H 2.283 1.115 -1.292
N -0.248 -2.380 -2.440
O 1.700 -1.657 2.779
H -1.557 0.338 1.367
C 0.623 -2.443 -1.460
H -3.059 0.491 0.432
H 0.697 1.175 0.644
H -1.735 -0.487 -0.190
C 0.479 1.739 -0.266
C 0.794 -0.297 -1.700
C -1.678 3.152 0.794
C -1.974 0.421 0.362
P -1.351 1.908 -0.516
S -0.379 -0.798 -2.850
N 0.118 -2.184 1.429

**NCc1ncc(-c2ccccc2)cn1, C11H11N3**

Rotational constants (GHz): 2.589, 0.312, 0.290

25
NCc1ncc(-c2ccccc2)cn1 C11H11N3
C 3.168 1.629 -1.418
H -2.751 -2.744 3.026
H 1.390 4.441 -0.784
H 4.130 1.309 -1.791
N -2.296 -0.686 -0.068
H -1.676 -3.737 2.339
H 3.602 3.722 -1.630
N -0.575 -1.996 0.918
H -1.742 1.066 -0.995
C -2.865 -2.799 1.000
C 0.974 1.078 -0.559
C -1.382 0.209 -0.437
N -2.639 -3.429 2.289
H 2.455 -0.371 -1.126
C 2.870 2.985 -1.332
C 0.318 -1.083 0.545
C 1.626 3.389 -0.860
H -2.862 -3.575 0.231
C 2.226 0.682 -1.035
C 0.684 2.442 -0.475
H 1.348 -1.272 0.824
C -0.025 0.073 -0.152
H -3.851 -2.339 0.980
C -1.850 -1.755 0.598
H -0.274 2.762 -0.087